## Geometry, computed (isolated molecules, Å, at the energy minimum)

### C[S@@](=O)[C@H]1NC(=O)[C@@H]1CC(=O)O, C6H9NO4S

21
C[S@@](=O)[C@H]1NC(=O)[C@@H]1CC(=O)O C6H9NO4S
C -1.474 0.901 -2.007
S -1.766 -0.781 -1.462
O -0.842 -1.662 -2.212
C -1.046 -0.593 0.208
N -1.139 -1.846 0.941
C 0.213 -2.105 0.909
O 0.879 -3.020 1.300
C 0.498 -0.739 0.258
C 1.269 0.182 1.177
C 1.511 1.551 0.611
O 1.167 1.937 -0.477
O 2.179 2.329 1.481
H -2.085 1.578 -1.410
H -1.790 0.939 -3.046
H -0.419 1.142 -1.909
H -1.494 0.273 0.699
H -1.920 -2.467 1.081
H 0.945 -0.832 -0.730
H 2.241 -0.262 1.402
H 0.765 0.297 2.140
H 2.307 3.182 1.047

Rotational constants (GHz): 1.018, 0.665, 0.449

### C[S@@](=O)[C@H]1NC(=O)[C@H]1CC(=O)O, C6H9NO4S

21
C[S@@](=O)[C@H]1NC(=O)[C@H]1CC(=O)O C6H9NO4S
C -2.485 0.665 -0.388
S -1.386 1.051 0.979
O -1.195 -0.193 1.762
C 0.098 1.371 -0.036
N 1.129 2.070 0.714
C 2.136 1.187 0.414
O 3.308 1.166 0.664
C 1.166 0.268 -0.348
C 1.100 -1.130 0.228
C 0.115 -2.010 -0.478
O -0.555 -1.690 -1.429
O 0.067 -3.235 0.064
H -2.643 1.568 -0.975
H -3.422 0.357 0.069
H -2.067 -0.137 -0.991
H -0.250 1.904 -0.923
H 1.151 2.996 1.110
H 1.386 0.234 -1.414
H 0.850 -1.126 1.286
H 2.089 -1.583 0.128
H -0.590 -3.734 -0.437

Rotational constants (GHz): 0.950, 0.781, 0.518

### C#C[C@]1(OCc2nnoc2OC)CC[C@H](OCC)CC1, C14H20N2O4

40
C#C[C@]1(OCc2nnoc2OC)CC[C@H](OCC)CC1 C14H20N2O4
C -2.026 1.089 0.281
C -1.171 0.239 0.309
C -0.078 -0.757 0.279
O -0.462 -1.968 0.931
C -0.498 -1.973 2.354
C -1.450 -1.001 2.947
N -1.082 0.171 3.544
N -2.047 0.880 3.874
O -3.285 0.123 3.458
C -2.820 -0.978 2.919
O -3.634 -1.889 2.426
C -5.033 -1.574 2.471
C 1.203 -0.155 0.868
C 1.742 0.980 0.004
C 1.984 0.535 -1.426
O 2.460 1.666 -2.132
C 3.025 1.362 -3.392
C 3.635 2.626 -3.947
C 0.707 -0.040 -2.027
C 0.179 -1.183 -1.169
H -2.778 1.839 0.285
H 0.491 -1.791 2.776
H -0.793 -2.991 2.601
H -5.230 -0.667 1.906
H -5.358 -1.446 3.501
H -5.531 -2.421 2.016
H 1.935 -0.966 0.927
H 1.020 0.210 1.878
H 1.030 1.808 -0.010
H 2.672 1.359 0.425
H 2.762 -0.244 -1.434
H 3.787 0.582 -3.274
H 2.261 0.978 -4.076
H 4.087 2.433 -4.919
H 2.873 3.393 -4.063
H 4.402 3.003 -3.273
H -0.033 0.761 -2.092
H 0.886 -0.406 -3.038
H 0.909 -1.994 -1.126
H -0.743 -1.592 -1.580

Rotational constants (GHz): 0.869, 0.153, 0.150

### C#CC[C@@](C)(CC(C)(C)C)c1nc(C=O)ns1, C13H18N2OS

35
C#CC[C@@](C)(CC(C)(C)C)c1nc(C=O)ns1 C13H18N2OS
C 3.179 0.028 2.868
C 1.994 -0.020 2.648
C 0.562 -0.064 2.369
C 0.199 0.457 0.948
C 0.697 1.892 0.805
C 0.793 -0.542 -0.067
C 0.768 -0.273 -1.585
C 1.110 -1.609 -2.251
C -0.600 0.178 -2.092
C 1.835 0.739 -2.009
C -1.306 0.415 0.908
N -2.009 -0.687 0.910
C -3.332 -0.364 0.927
C -4.400 -1.398 0.920
O -4.183 -2.582 0.882
N -3.698 0.902 0.946
S -2.328 1.804 0.942
H 4.220 0.062 3.074
H 0.037 0.539 3.113
H 0.197 -1.087 2.466
H 0.330 2.358 -0.107
H 0.366 2.494 1.654
H 1.784 1.911 0.790
H 1.838 -0.693 0.220
H 0.279 -1.489 0.114
H 2.075 -1.981 -1.901
H 0.354 -2.361 -2.024
H 1.165 -1.494 -3.334
H -0.581 0.258 -3.180
H -1.376 -0.538 -1.820
H -0.883 1.155 -1.698
H 1.891 0.780 -3.098
H 2.816 0.445 -1.634
H 1.626 1.746 -1.655
H -5.418 -0.980 0.950

Rotational constants (GHz): 0.538, 0.308, 0.268